Distorted molecules, calculated positions (nm) and forces (kJ/mol/nm, ±9). Atoms in the order of the SMILES, hydrogens last

## C[Si](C)(C)/C(=C/S(C)(=O)=O)C1CC1

Energy above the relaxed shape: 254.0 kJ/mol

atom x y z Fx Fy Fz
C1 -0.0118 -0.1746 0.2447 1939 -947 3067
Si2 -0.0281 -0.1628 0.0668 -1601 153 -1927
C3 0.0909 -0.2743 -0.0271 -645 92 -59
C4 -0.2113 -0.2181 0.0145 2216 4122 1238
C5 0.0000 0.0245 0.0221 -1330 -8445 -9169
C6 0.0225 0.1084 0.1058 418 5717 6945
S7 0.0548 0.2768 0.0937 7025 -807 3436
C8 0.1986 0.2849 -0.0099 320 -2258 -441
O9 -0.0390 0.3602 0.0420 -4794 2803 -2559
O10 0.1097 0.3134 0.2235 -769 -651 -395
C11 0.0082 0.0385 -0.1324 -247 -20 -558
C12 -0.1191 0.0281 -0.2260 -1221 3625 8124
C13 -0.0491 0.1580 -0.2053 1536 612 -2038
H14 0.0930 -0.1452 0.2863 -1524 -186 -909
H15 -0.0831 -0.1154 0.3049 153 -401 -383
H16 -0.0152 -0.2832 0.2781 -373 1134 -347
H17 0.0804 -0.3789 0.0034 -118 162 100
H18 0.0698 -0.2717 -0.1363 478 205 677
H19 0.1901 -0.2428 0.0017 532 7 -465
H20 -0.2745 -0.1413 0.0640 -28 -629 -531
H21 -0.2248 -0.3091 0.0556 -698 -2954 1262
H22 -0.2204 -0.2188 -0.0896 -343 57 -1424
H23 0.0155 0.0814 0.2097 144 232 480
H24 0.1744 0.2533 -0.1097 -264 -300 -444
H25 0.2841 0.2213 0.0244 -924 607 98
H26 0.2268 0.3846 -0.0190 418 1738 336
H27 0.0945 -0.0122 -0.1850 -787 728 1049
H28 -0.2105 0.0243 -0.1598 814 -251 -1089
H29 -0.1182 -0.0318 -0.3005 303 -3278 -4971
H30 -0.0931 0.2426 -0.1500 54 -806 -375
H31 0.0115 0.1889 -0.2960 -681 -58 1269

Bond to hydrogen, length, relaxed length, force on H away from its neighbour:
C1–H14 0.1165 0.1090 -1742
C1–H15 0.1105 0.1091 -522
C1–H16 0.1137 0.1092 -1174
C3–H17 0.1095 0.1091 -116
C3–H18 0.1113 0.1092 -750
C3–H19 0.1080 0.1091 367
C4–H20 0.1111 0.1091 -655
C4–H21 0.1008 0.1092 3276
C4–H22 0.1045 0.1090 1448
C6–H23 0.1076 0.1085 396
C8–H24 0.1074 0.1085 560
C8–H25 0.1119 0.1087 -1021
C8–H26 0.1040 0.1088 1750
C11–H27 0.1131 0.1085 -1415
C12–H28 0.1129 0.1080 -1289
C12–H29 0.0956 0.1080 5931
C13–H30 0.1102 0.1078 -828
C13–H31 0.1134 0.1081 -1395

## C=CCC/C=C/C(F)F

Energy above the relaxed shape: 27.5 kJ/mol

atom x y z Fx Fy Fz
C1 0.1293 0.0514 0.3322 10 11 21
C2 0.0262 -0.0047 0.2695 19 -13 -16
C3 0.0298 -0.0536 0.1282 -18 -29 28
C4 -0.0688 0.0224 0.0387 -31 -106 101
C5 -0.0683 -0.0302 -0.1010 705 1845 -1189
C6 -0.0305 0.0483 -0.2079 -1936 -6380 411
C7 -0.0319 -0.0200 -0.3441 234 1201 654
F8 0.0929 -0.0128 -0.3984 62 -120 -141
F9 -0.1136 0.0499 -0.4279 -62 -89 -148
H10 0.2249 0.0638 0.2829 -1 -4 -5
H11 0.1213 0.0860 0.4342 -2 2 0
H12 -0.0682 -0.0154 0.3219 -20 2 9
H13 0.1307 -0.0434 0.0881 7 6 -5
H14 0.0047 -0.1601 0.1254 10 27 -1
H15 -0.0440 0.1286 0.0387 0 -3 3
H16 -0.1692 0.0127 0.0809 -19 8 30
H17 -0.0967 -0.1343 -0.1139 63 117 -208
H18 -0.0031 0.1439 -0.2019 985 3447 237
H19 -0.0634 -0.1242 -0.3454 -4 75 219

Bond to hydrogen, length, relaxed length, force on H away from its neighbour:
C1–H10 0.1083 0.1083 1
C1–H11 0.1080 0.1080 1
C2–H12 0.1085 0.1085 22
C3–H13 0.1091 0.1091 9
C3–H14 0.1095 0.1095 -29
C4–H15 0.1091 0.1091 -3
C4–H16 0.1093 0.1093 28
C5–H17 0.1087 0.1087 -104
C6–H18 0.0996 0.1083 3593
C7–H19 0.1089 0.1089 -73

## COC/C=C(/c1cccs1)C1CC1

Energy above the relaxed shape: 49.3 kJ/mol

atom x y z Fx Fy Fz
C1 0.0781 -0.3769 -0.2200 851 774 -1245
O2 0.0387 -0.2401 -0.2191 133 -511 585
C3 0.0181 -0.1979 -0.0837 -1227 -927 -1263
C4 -0.0276 -0.0604 -0.0899 -1944 2567 -1359
C5 -0.0096 0.0409 -0.0020 1021 -1071 -124
C6 -0.0524 0.1778 -0.0236 -304 -280 70
C7 -0.0208 0.2892 0.0498 1306 -842 1163
C8 -0.0779 0.4061 0.0046 -1495 1131 -1272
C9 -0.1612 0.3826 -0.1039 44 769 283
S10 -0.1620 0.2193 -0.1469 -320 -215 -557
C11 0.0736 0.0153 0.1183 1175 1452 490
C12 0.0461 -0.0958 0.2082 1915 -2209 1472
C13 0.0129 0.0371 0.2573 864 504 -430
H14 0.1745 -0.3913 -0.1685 -265 35 -92
H15 0.0902 -0.4024 -0.3269 0 -18 600
H16 0.0041 -0.4407 -0.1768 -602 -402 403
H17 -0.0593 -0.2645 -0.0405 262 188 105
H18 0.1075 -0.2066 -0.0300 1324 -275 943
H19 -0.0899 -0.0333 -0.1822 915 -657 1181
H20 0.0457 0.2844 0.1358 -149 -39 -228
H21 -0.0688 0.5056 0.0459 203 -179 139
H22 -0.2246 0.4528 -0.1578 314 -195 202
H23 0.1805 0.0463 0.1166 -885 -149 -362
H24 0.1314 -0.1497 0.2586 -859 705 -736
H25 -0.0306 -0.1629 0.1836 -1056 -632 -270
H26 -0.0865 0.0663 0.2602 -1629 385 -34
H27 0.0734 0.0840 0.3313 409 85 338

Bond to hydrogen, length, relaxed length, force on H away from its neighbour:
C1–H14 0.1102 0.1095 -279
C1–H15 0.1106 0.1086 -576
C1–H16 0.1068 0.1094 820
C3–H17 0.1109 0.1101 -255
C3–H18 0.1047 0.1093 1638
C4–H19 0.1146 0.1086 -1604
C7–H20 0.1088 0.1078 -270
C8–H21 0.1081 0.1079 -95
C9–H22 0.1089 0.1077 -409
C11–H23 0.1113 0.1084 -886
C12–H24 0.1128 0.1080 -1315
C12–H25 0.1048 0.1080 1240
C13–H26 0.1036 0.1080 1670
C13–H27 0.1065 0.1079 505